# Calculated isomers (isolated molecules, 298.15 K)

## C10H9F (±2 kJ/mol)

{"isomer": "CC#Cc1cccc(CF)c1", "delta_h_relative_to_the_lowest_isomer_listed_kj_per_mol": 0}
{"isomer": "CC#Cc1ccc(CF)cc1", "delta_h_relative_to_the_lowest_isomer_listed_kj_per_mol": 0}
{"isomer": "C#Cc1cccc(CCF)c1", "delta_h_relative_to_the_lowest_isomer_listed_kj_per_mol": 10}
{"isomer": "C#CCc1ccc(CF)cc1", "delta_h_relative_to_the_lowest_isomer_listed_kj_per_mol": 30}

## C12H13Cl (±1 kJ/mol)

{"isomer": "C=CC/C=C/c1cccc(CCl)c1", "delta_h_relative_to_the_lowest_isomer_listed_kj_per_mol": 0}
{"isomer": "C=CC/C=C\\c1cccc(CCl)c1", "delta_h_relative_to_the_lowest_isomer_listed_kj_per_mol": 3}

## C6H10F2N2O2 (±0.9 kJ/mol)

{"isomer": "CO/C(CC(F)F)=N/CC(N)=O", "delta_h_relative_to_the_lowest_isomer_listed_kj_per_mol": 0}
{"isomer": "CO/C(CC(F)F)=N\\CC(N)=O", "delta_h_relative_to_the_lowest_isomer_listed_kj_per_mol": 15}

## C16H19NSi (±3 kJ/mol)

{"isomer": "C[Si](C)(C)[C@@H]1C=C[C@@H](c2ccc(C#N)cc2)C=C1", "delta_h_relative_to_the_lowest_isomer_listed_kj_per_mol": 0}
{"isomer": "CC[Si](C)(C)c1ccccc1C#Cc1ccc[nH]1", "delta_h_relative_to_the_lowest_isomer_listed_kj_per_mol": 72}